Computed acidities (gas phase, 298.15 K, ±2 kJ/mol)

CS(=O)(=O)N(F)C(=O)O:

{"ion_formed": "CS(=O)(=O)N(F)C(=O)[O-]", "atom": "O", "deprotonation_enthalpy_kj_per_mol": 1323.3}
{"ion_formed": "[CH2-]S(=O)(=O)N(F)C(=O)O", "atom": "C", "deprotonation_enthalpy_kj_per_mol": 1406.6}

CS(=O)(=O)NC(=O)O:

{"ion_formed": "CS(=O)(=O)NC(=O)[O-]", "atom": "O", "deprotonation_enthalpy_kj_per_mol": 1357.3}
{"ion_formed": "CS(=O)(=O)[N-]C(=O)O", "atom": "N", "deprotonation_enthalpy_kj_per_mol": 1359.7}
{"ion_formed": "[CH2-]S(=O)(=O)NC(=O)O", "atom": "C", "deprotonation_enthalpy_kj_per_mol": 1453.5}

CS(=O)N(C(=O)O)c1ccc(C(F)(F)F)cc1:

{"ion_formed": "CS(=O)N(C(=O)[O-])c1ccc(C(F)(F)F)cc1", "atom": "O", "deprotonation_enthalpy_kj_per_mol": 1346.0}